Enthalpies of isomers, calculated (isolated molecules, 298.15 K):

**C14H17N3O3 (±0.3 kcal/mol)**

isomer,enthalpy above the lowest of these (kcal/mol)
COC(=O)[C@@H]1C[C@H](C)CO[C@@H]1Cc1nccc(C#N)n1,1.9
COC(=O)[C@@H]1C[C@@H](C)CO[C@@H]1Cc1nccc(C#N)n1,1.4
COC(=O)[C@@H]1C[C@@H](C)CO[C@H]1Cc1nccc(C#N)n1,1.4
COC(=O)[C@@H]1C[C@H](C)CO[C@H]1Cc1nccc(C#N)n1,0.0

**C7H11F2NO3 (±0.6 kcal/mol)**

isomer,enthalpy above the lowest of these (kcal/mol)
COC(=O)C/N=C(\CC(F)F)OC,24.3
COC(=O)C/C(=N\CC(F)F)OC,24.0
CO/C(COC(C)=O)=N/CC(F)F,23.6
COC(=O)[C@@H]1C[C@@](O)(F)NC[C@@H]1F,0.0

**C21H28N2O (±0.3 kcal/mol)**

isomer,enthalpy above the lowest of these (kcal/mol)
CN[C@@H]1CNC[C@@H](CCc2cccc([C@H](O)c3ccccc3)c2)C1,2.3
CN[C@@H]1CNC[C@@H](CCc2cccc([C@@H](O)c3ccccc3)c2)C1,1.9
CN[C@@H]1CNC[C@H](CCc2cccc([C@@H](O)c3ccccc3)c2)C1,0.3
CN[C@@H]1CNC[C@H](CCc2cccc([C@H](O)c3ccccc3)c2)C1,0.0

**C7H8N2O2 (±0.2 kcal/mol)**

isomer,enthalpy above the lowest of these (kcal/mol)
N#CC/C=C/[C@@H](C=O)C(N)=O,0.5
N#CC/C=C\[C@@H](C=O)C(N)=O,0.0

**C7H14N2 (±0.4 kcal/mol)**

isomer,enthalpy above the lowest of these (kcal/mol)
C=CC/N=C/CN(C)C,35.5
N#CCCCCCCN,0.0

**C16H28O3S (±0.3 kcal/mol)**

isomer,enthalpy above the lowest of these (kcal/mol)
O=S(=O)(C1CCOCC1)[C@@H]1CCCCC[C@@H]2CCC[C@@H]21,5.3
O=S(=O)(C1CCOCC1)[C@@H]1CCCCC[C@H]2CCC[C@H]21,3.7
O=S(=O)(C1CCOCC1)[C@@H]1CCCCC[C@H]2CCC[C@@H]21,2.3
O=S(=O)(C1CCOCC1)[C@@H]1CCCCC[C@@H]2CCC[C@H]21,0.0